Geometry (computed, gas phase, Å, at the energy minimum):

29
C12H16O
H -1.1599 1.7075 1.2641
H 2.7925 -1.3861 2.9693
H -2.8840 2.6680 -1.6111
H -0.5041 -3.6867 -0.7296
H -1.1837 -0.7352 0.7414
H -1.7493 -0.5415 -1.6562
H 0.4709 -1.4578 2.1283
C -3.4231 1.9850 -0.9672
H 1.4382 1.5111 -0.7930
C -0.1366 -1.9291 -1.4921
H -4.4897 1.8987 -1.1158
H -3.3665 0.6029 0.5961
C 3.0361 0.9126 0.4974
C -1.3235 1.3441 0.2462
C 0.7835 0.0244 0.6170
C -0.7092 -0.5392 -1.3266
H 0.9167 -1.9404 -1.1976
C 2.4989 -0.7503 2.1457
C -0.6390 -0.0264 0.1137
C 1.7268 0.8734 0.0330
O -0.8912 -2.8129 -0.6677
C 3.4268 0.1005 1.5578
H 4.4442 0.1319 1.9208
H -0.2048 -2.2329 -2.5400
H -0.8542 2.0635 -0.4295
C -2.7932 1.2826 -0.0270
H -0.1634 0.1422 -1.9853
H 3.7516 1.5769 0.0330
C 1.1894 -0.7869 1.6751
SMILES: C=CC[C@@H](CCO)c1ccccc1

21
C4H8N2O6S
H 1.6588 -0.6787 -2.5926
O -0.3462 1.6189 -0.4296
C 0.4342 2.1003 2.0186
H 1.0427 2.4178 2.8559
N -0.7289 1.3358 2.6166
O -1.3917 1.9686 3.4164
O -0.9148 0.1868 2.2660
C 0.8503 -0.4483 -1.9005
S 0.0324 -2.0264 -1.6467
C 0.6274 1.0411 -0.0198
O 1.1942 1.2816 1.2045
O -0.3542 -2.5017 -2.9408
H 2.0043 -0.4384 -0.1381
H -2.0323 -0.9520 -1.3040
N 1.3436 0.1005 -0.6735
H -1.9213 -2.5735 -0.5587
H 0.1521 0.2454 -2.3604
C -1.4122 -1.6259 -0.7202
H -0.0164 2.9335 1.4895
O 0.9072 -2.8022 -0.8138
H -1.1294 -1.1834 0.2311
SMILES: CS(=O)(=O)CNC(=O)OC[N+](=O)[O-]

16
C5H8OS2
H -0.7977 -0.6256 -2.1322
S -1.7692 -1.1233 0.6166
H 1.4142 0.9589 2.4331
H 0.3138 2.0109 -1.0205
H -2.4970 -0.0843 0.1922
H 1.6046 -1.2588 3.3505
C -0.3821 0.0703 -1.4151
C -0.1879 -0.4789 -0.0392
C 0.9831 0.1077 1.9278
H -0.8190 0.9894 -3.9367
H 0.4677 -1.3530 -0.0701
S -0.3167 2.0662 -3.3216
H 0.6298 -1.9962 1.9668
C -0.0974 1.3286 -1.7513
C 1.0715 -1.1252 2.4232
O 0.3824 0.5131 0.7764
SMILES: C=CO[C@@H](S)/C=C/S

16
C5H8OS2
S 2.8677 -0.6453 1.4034
O -0.9960 -0.3591 -0.9948
H -1.3521 0.9801 1.5636
C -0.0539 -0.3458 0.0535
H -0.5357 2.2481 -0.1167
C -1.5328 0.8319 -1.3649
C 1.9270 -1.8079 0.4889
H 2.4338 -2.7529 0.3538
C -1.2568 2.0481 -0.8936
H 1.8304 0.0451 1.8983
S -0.8369 -0.2474 1.7058
H -2.2601 0.6774 -2.1478
C 0.7063 -1.6261 -0.0229
H -1.7749 2.8880 -1.3271
H 0.6231 0.5032 -0.0614
H 0.2111 -2.4374 -0.5381
SMILES: C=CO[C@@H](S)/C=C\S